Effects of one substituent (calculated, gas phase, 298.15 K, ±0.02 eV)

**Deprotonation enthalpy**

substituent	molecule	product	deprotonation enthalpy (eV)
4-nitrophenyl	N#CCNC(=S)Nc1ccc([N+](=O)[O-])cc1	N#CC[N-]C(=S)Nc1ccc([N+](=O)[O-])cc1	13.627
H	N#CCNC(N)=S	N#CC[N-]C(N)=S	14.352
chloro	N#CCNC(=S)NCl	N#CC[N-]C(=S)NCl	14.081
2-hydroxyethyl	N#CCNC(=S)NCCO	N#CC[N-]C(=S)NCCO	14.251
benzyl	N#CCNC(=S)NCc1ccccc1	N#CC[N-]C(=S)NCc1ccccc1	14.350
isopropyl	CC(C)NC(=S)NCC#N	CC(C)NC(=S)[N-]CC#N	14.385

**Hydrolysis of the C(=O)-N bond with O**

substituent	molecule	product	reaction enthalpy (eV)
H	CC(=O)CCNC(C)=O	CC(=O)CCN + CC(=O)O	0.302
2-hydroxyethyl	CC(=O)CCNC(=O)CCCO	CC(=O)CCN + O=C(O)CCCO	0.332
chloro	CC(=O)CCNC(=O)CCl	CC(=O)CCN + O=C(O)CCl	0.485
cyclobutyl	CC(=O)CCNC(=O)CC1CCC1	CC(=O)CCN + O=C(O)CC1CCC1	0.334
methylthio	CSCC(=O)NCCC(C)=O	CC(=O)CCN + CSCC(=O)O	0.438
2-furyl	CC(=O)CCNC(=O)Cc1ccco1	CC(=O)CCN + O=C(O)Cc1ccco1	0.429

**Imine formation with methylamine with CN**

substituent	molecule	product	reaction enthalpy (eV)
fluoro	COC(=O)CC(=O)CF	CN=C(CF)CC(=O)OC + O	-0.072
cyclopropyl	COC(=O)CC(=O)CC1CC1	CN=C(CC(=O)OC)CC1CC1 + O	-0.042
bromo	COC(=O)CC(=O)CBr	CN=C(CBr)CC(=O)OC + O	-0.101
carbamoyl	COC(=O)CC(=O)CC(N)=O	CN=C(CC(N)=O)CC(=O)OC + O	-0.154
phosphonooxy	COC(=O)CC(=O)COP(=O)(O)O	CN=C(COP(=O)(O)O)CC(=O)OC + O	-0.112
mercapto	COC(=O)CC(=O)CS	CN=C(CS)CC(=O)OC + O	-0.061
H	COC(=O)CC(C)=O	CN=C(C)CC(=O)OC + O	-0.066
chloro	COC(=O)CC(=O)CCl	CN=C(CCl)CC(=O)OC + O	-0.083
dimethylamino	COC(=O)CC(=O)CN(C)C	CN=C(CC(=O)OC)CN(C)C + O	-0.040
acetoxy	COC(=O)CC(=O)COC(C)=O	CN=C(COC(C)=O)CC(=O)OC + O	-0.052
methyl	CCC(=O)CC(=O)OC	CCC(CC(=O)OC)=NC + O	-0.001
ethynyl	C#CCC(=O)CC(=O)OC	C#CCC(CC(=O)OC)=NC + O	-0.035